Relaxed molecules: calculated positions (Å); atoms in the order of the SMILES, hydrogens last

atom x y z
O1 -3.401 1.150 2.601
C2 -3.137 0.801 1.504
F3 -4.042 0.166 0.739
C4 -1.849 0.989 0.762
C5 -1.068 -0.320 0.732
O6 -1.496 -1.301 1.301
C7 0.227 -0.337 0.003
C8 0.950 -1.533 -0.025
C9 2.163 -1.607 -0.689
C10 2.638 -0.469 -1.321
F11 3.807 -0.534 -1.967
C12 1.952 0.732 -1.313
C13 0.737 0.790 -0.643
H14 -2.056 1.316 -0.256
H15 -1.264 1.754 1.268
H16 0.542 -2.395 0.481
H17 2.739 -2.519 -0.726
H18 2.365 1.591 -1.819
H19 0.194 1.724 -0.632

Bonds of each atom but hydrogen, with their lengths:
O1: C2 1.181
C2: O1 1.181, F3 1.344, C4 1.498
F3: C2 1.344
C4: C2 1.498, C5 1.525, H14 1.089, H15 1.088
C5: C4 1.525, O6 1.212, C7 1.486
O6: C5 1.212
C7: C5 1.486, C8 1.398, C13 1.396
C8: C7 1.398, C9 1.385, H16 1.080
C9: C8 1.385, C10 1.386, H17 1.079
C10: C9 1.386, F11 1.337, C12 1.383
F11: C10 1.337
C12: C10 1.383, C13 1.389, H18 1.079
C13: C7 1.396, C12 1.389, H19 1.080

Double bonds: O1=C2, C5=O6
Aromatic bonds: C7:C8, C7:C13, C8:C9, C9:C10, C10:C12, C12:C13

SMILES: O=C(F)CC(=O)c1ccc(F)cc1

atom x y z
C1 -2.958 0.209 -0.227
C2 -1.922 0.085 -1.302
O3 -2.197 -0.125 -2.463
C4 -0.457 0.230 -0.916
O5 0.350 -0.057 -2.030
C6 -0.077 -0.731 0.205
O7 -0.261 -2.063 -0.216
C8 1.363 -0.531 0.640
O9 1.439 0.787 1.207
C10 2.643 1.141 1.669
F11 3.068 0.339 2.653
F12 2.563 2.371 2.142
F13 3.585 1.114 0.721
H14 -3.003 -0.735 0.317
H15 -2.699 0.993 0.483
H16 -3.927 0.406 -0.675
H17 -0.299 1.258 -0.573
H18 -0.262 -0.116 -2.779
H19 -0.724 -0.571 1.068
H20 0.121 -2.121 -1.100
H21 2.034 -0.606 -0.214
H22 1.623 -1.275 1.390

Bonds of each atom but hydrogen, with their lengths:
C1: C2 1.498, H14 1.090, H15 1.089, H16 1.086
C2: C1 1.498, O3 1.211, C4 1.522
O3: C2 1.211
C4: C2 1.522, O5 1.405, C6 1.525, H17 1.095
O5: C4 1.405, H18 0.969
C6: C4 1.525, O7 1.409, C8 1.518, H19 1.090
O7: C6 1.409, H20 0.965
C8: C6 1.518, O9 1.437, H21 1.089, H22 1.088
O9: C8 1.437, C10 1.337
C10: O9 1.337, F11 1.339, F12 1.320, F13 1.337
F11: C10 1.339
F12: C10 1.320
F13: C10 1.337

Double bond: C2=O3

SMILES: CC(=O)[C@H](O)[C@@H](O)COC(F)(F)F